**Proton affinities of COC1CCCC(Br)O1, computed (gas phase, 298.15 K, ±2 kJ/mol)**

ion formed: atom | proton affinity (kJ/mol)
C[OH+]C1CCCC(Br)O1: O | 808